Reaction energies, calculated (isolated molecules, 298.15 K, ±0.03 eV)

reaction	type	heat of reaction (eV)
NC(=O)CSCC=O + O ⇌ NC(=O)CSCC(O)O	hydration of the carbonyl group	-0.381
NC(=O)CSCC=O + ClCl ⇌ NC(=O)C(Cl)SCC=O + Cl	chlorination of a saturated carbon	-1.076
NC(=O)CSCC=O + C ⇌ CCSCC=O + NC=O	exchange of groups with methane	0.389
NC(=O)CSCC=O + C#N ⇌ N#CC(O)CSCC(N)=O	addition of hydrogen cyanide to the carbonyl group	-0.617
NC(=O)CSCC=O + OO ⇌ NC(=O)CSCC(=O)O + O	oxidation of the C(=O)-H group with hydrogen peroxide	-3.785
NC(=O)CSCC=O + CO ⇌ COC(O)CSCC(N)=O	addition of methanol to the carbonyl group	-0.609
NC(=O)CSCC=O + ClCl ⇌ NC(=O)CSC(Cl)C=O + Cl	chlorination of a saturated carbon	-1.022
NC(=O)CSCC=O + CN ⇌ CN=CCSCC(N)=O + O	imine formation with methylamine	-0.242
NC(=O)CSCF + O ⇌ N + O=C(O)CSCF	hydrolysis of the C(=O)-N bond	0.105
NC(=O)CSCF + ClCl ⇌ NC(=O)C(Cl)SCF + Cl	chlorination of a saturated carbon	-1.091
NC(=O)CSCF + ClCl ⇌ NC(=O)CSC(F)Cl + Cl	chlorination of a saturated carbon	-1.180
NC(=O)CSCF + OO ⇌ NC(=O)CS(=O)CF + O	oxidation of the sulfur atom with hydrogen peroxide	-2.117
NC(=O)CSCF + C ⇌ CCSCF + NC=O	exchange of groups with methane	0.359
NC(=O)CSCF + C ⇌ CC(N)=O + CSCF	exchange of groups with methane	0.128
NCCSCC(=O)O ⇌ CSCCN + O=C=O	loss of carbon dioxide	-0.364
NCCSCC(=O)O + C ⇌ CCSCC(=O)O + CN	exchange of groups with methane	0.203
NCCSCC(=O)O + CO ⇌ COC(=O)CSCCN + O	esterification with methanol	-0.220
NCCSCC(=O)O + ClCl ⇌ NCCSC(Cl)C(=O)O + Cl	chlorination of a saturated carbon	-1.051
NCCSCC(=O)O + CN ⇌ CNC(=O)CSCCN + O	condensation of the acid with methylamine	-0.401
NCCSCC(=O)O + ClCl ⇌ NC(Cl)CSCC(=O)O + Cl	chlorination of a saturated carbon	-1.503
NCCSCC(=O)O + C ⇌ CC(=O)O + CSCCN	exchange of groups with methane	0.030
NCCSCC(=O)O + OO ⇌ NCCS(=O)CC(=O)O + O	oxidation of the sulfur atom with hydrogen peroxide	-2.271
NCCSCC(N)=O + C ⇌ CC(N)=O + CSCCN	exchange of groups with methane	0.184
NCCSCC(N)=O + C ⇌ CCSCCN + NC=O	exchange of groups with methane	0.421
NCCSCC(N)=O + ClCl ⇌ NCC(Cl)SCC(N)=O + Cl	chlorination of a saturated carbon	-1.239
NCCSCC(N)=O + OO ⇌ NCCS(=O)CC(N)=O + O	oxidation of the sulfur atom with hydrogen peroxide	-2.327
NCCSCC(N)=O + ClCl ⇌ NCCSC(Cl)C(N)=O + Cl	chlorination of a saturated carbon	-1.143
NCCSCC(N)=O + O ⇌ N + NCCSCC(=O)O	hydrolysis of the C(=O)-N bond	0.159